## Bond dissociation enthalpies, calculated (isolated molecules, 298.15 K, ±0.6 kcal/mol)

### CS(=O)(=O)CCc1cccc(Br)c1

bond: radicals formed, bond dissociation enthalpy (kcal/mol)
C-H: CS(=O)(=O)CCc1cc[c]c(Br)c1 + [H], 114.4
C-H: CS(=O)(=O)CCc1[c]c(Br)ccc1 + [H], 113.7
C-H: CS(=O)(=O)CCc1[c]ccc(Br)c1 + [H], 113.3
C-H: CS(=O)(=O)CCc1c[c]cc(Br)c1 + [H], 113.0
C-H: [CH2]S(=O)(=O)CCc1cccc(Br)c1 + [H], 104.4
C-C: [CH2]CS(C)(=O)=O + Brc1c[c]ccc1, 103.0
C-H: CS(=O)(=O)[CH]Cc1cccc(Br)c1 + [H], 100.5
C-H: CS(=O)(=O)C[CH]c1cccc(Br)c1 + [H], 87.9
C-Br: CS(=O)(=O)CCc1c[c]ccc1 + [Br], 82.1
C-C: [CH2]S(C)(=O)=O + [CH2]c1cccc(Br)c1, 81.6
C-S: C[S](=O)=O + [CH2]Cc1cccc(Br)c1, 73.3
C-S: [CH3] + O=[S](=O)CCc1cccc(Br)c1, 72.2

### CS(=O)(=O)CCc1cccc(C#N)c1

C-C: CS(=O)(=O)CCc1c[c]ccc1 + [C]#N, 133.2
C-H: CS(=O)(=O)CCc1cc[c]c(C#N)c1 + [H], 114.9
C-H: CS(=O)(=O)CCc1[c]c(C#N)ccc1 + [H], 114.2
C-H: CS(=O)(=O)CCc1c[c]cc(C#N)c1 + [H], 113.6
C-H: CS(=O)(=O)CCc1[c]ccc(C#N)c1 + [H], 113.3
C-H: [CH2]S(=O)(=O)CCc1cccc(C#N)c1 + [H], 104.4
C-C: [CH2]CS(C)(=O)=O + N#Cc1c[c]ccc1, 103.1
C-H: CS(=O)(=O)[CH]Cc1cccc(C#N)c1 + [H], 100.5
C-H: CS(=O)(=O)C[CH]c1cccc(C#N)c1 + [H], 88.5
C-C: [CH2]S(C)(=O)=O + [CH2]c1cccc(C#N)c1, 81.3
C-S: C[S](=O)=O + [CH2]Cc1cccc(C#N)c1, 72.7
C-S: [CH3] + N#Cc1cccc(CC[S](=O)=O)c1, 72.1

### CS(=O)(=O)CCc1cccc(C(=O)O)c1

C-H: CS(=O)(=O)CCc1cc[c]c(C(=O)O)c1 + [H], 114.3
C-H: CS(=O)(=O)CCc1[c]c(C(=O)O)ccc1 + [H], 113.7
C-H: CS(=O)(=O)CCc1[c]ccc(C(=O)O)c1 + [H], 113.4
C-H: CS(=O)(=O)CCc1c[c]cc(C(=O)O)c1 + [H], 113.2
O-H: CS(=O)(=O)CCc1cccc(C([O])=O)c1 + [H], 110.0
C-O: CS(=O)(=O)CCc1cccc([C]=O)c1 + [OH], 109.9
C-C: CS(=O)(=O)CCc1c[c]ccc1 + O=[C]O, 106.9
C-H: [CH2]S(=O)(=O)CCc1cccc(C(=O)O)c1 + [H], 104.6
C-C: [CH2]CS(C)(=O)=O + O=C(O)c1c[c]ccc1, 103.3
C-H: CS(=O)(=O)[CH]Cc1cccc(C(=O)O)c1 + [H], 100.5
C-H: CS(=O)(=O)C[CH]c1cccc(C(=O)O)c1 + [H], 88.4
C-C: [CH2]S(C)(=O)=O + [CH2]c1cccc(C(=O)O)c1, 81.9
C-S: C[S](=O)=O + [CH2]Cc1cccc(C(=O)O)c1, 73.5
C-S: [CH3] + O=C(O)c1cccc(CC[S](=O)=O)c1, 72.1

### CS(=O)(=O)CCc1cccc(C(N)=O)c1

C-H: CS(=O)(=O)CCc1c[c]cc(C(N)=O)c1 + [H], 113.1
C-H: CS(=O)(=O)CCc1[c]ccc(C(N)=O)c1 + [H], 112.8
C-H: CS(=O)(=O)CCc1[c]c(C(N)=O)ccc1 + [H], 111.3
C-H: CS(=O)(=O)CCc1cc[c]c(C(N)=O)c1 + [H], 111.3
N-H: CS(=O)(=O)CCc1cccc(C([NH])=O)c1 + [H], 110.9
C-H: [CH2]S(=O)(=O)CCc1cccc(C(N)=O)c1 + [H], 104.5
C-C: [CH2]CS(C)(=O)=O + NC(=O)c1c[c]ccc1, 103.6
C-C: CS(=O)(=O)CCc1c[c]ccc1 + N[C]=O, 100.9
C-H: CS(=O)(=O)[CH]Cc1cccc(C(N)=O)c1 + [H], 99.7
C-N: CS(=O)(=O)CCc1cccc([C]=O)c1 + [NH2], 98.7
C-H: CS(=O)(=O)C[CH]c1cccc(C(N)=O)c1 + [H], 87.9
C-C: [CH2]S(C)(=O)=O + [CH2]c1cccc(C(N)=O)c1, 82.2
C-S: C[S](=O)=O + [CH2]Cc1cccc(C(N)=O)c1, 73.9
C-S: [CH3] + NC(=O)c1cccc(CC[S](=O)=O)c1, 72.2

### CS(=O)(=O)CCc1cccc(C2CC2)c1

C-C: CS(=O)(=O)CCc1c[c]ccc1 + [CH]1CC1, 113.5
C-H: CS(=O)(=O)CCc1cc[c]c(C2CC2)c1 + [H], 113.1
C-H: CS(=O)(=O)CCc1[c]ccc(C2CC2)c1 + [H], 112.8
C-H: CS(=O)(=O)CCc1c[c]cc(C2CC2)c1 + [H], 112.5
C-H: CS(=O)(=O)CCc1[c]c(C2CC2)ccc1 + [H], 112.4
C-H: CS(=O)(=O)CCc1cccc(C2[CH]C2)c1 + [H], 108.3
C-H: [CH2]S(=O)(=O)CCc1cccc(C2CC2)c1 + [H], 104.6
C-C: [CH2]CS(C)(=O)=O + [c]1cccc(C2CC2)c1, 103.7
C-H: CS(=O)(=O)[CH]Cc1cccc(C2CC2)c1 + [H], 100.2
C-H: CS(=O)(=O)CCc1cccc([C]2CC2)c1 + [H], 98.2
C-H: CS(=O)(=O)C[CH]c1cccc(C2CC2)c1 + [H], 89.3
C-C: [CH2]S(C)(=O)=O + [CH2]c1cccc(C2CC2)c1, 82.6
C-S: C[S](=O)=O + [CH2]Cc1cccc(C2CC2)c1, 74.5
C-S: [CH3] + O=[S](=O)CCc1cccc(C2CC2)c1, 72.2

### CS(=O)(=O)CCc1cccc(CO)c1

C-H: CS(=O)(=O)CCc1cc[c]c(CO)c1 + [H], 112.9
C-H: CS(=O)(=O)CCc1c[c]cc(CO)c1 + [H], 112.6
C-H: CS(=O)(=O)CCc1[c]ccc(CO)c1 + [H], 112.5
C-H: CS(=O)(=O)CCc1[c]c(CO)ccc1 + [H], 112.4
O-H: CS(=O)(=O)CCc1cccc(C[O])c1 + [H], 104.7
C-H: [CH2]S(=O)(=O)CCc1cccc(CO)c1 + [H], 104.6
C-C: [CH2]CS(C)(=O)=O + OCc1c[c]ccc1, 102.7
C-H: CS(=O)(=O)[CH]Cc1cccc(CO)c1 + [H], 100.5
C-C: CS(=O)(=O)CCc1c[c]ccc1 + [CH2]O, 99.0
C-H: CS(=O)(=O)C[CH]c1cccc(CO)c1 + [H], 87.6
C-H: CS(=O)(=O)CCc1cccc([CH]O)c1 + [H], 83.8
C-C: [CH2]S(C)(=O)=O + [CH2]c1cccc(CO)c1, 81.6
C-O: [CH2]c1cccc(CCS(C)(=O)=O)c1 + [OH], 81.1
C-S: C[S](=O)=O + [CH2]Cc1cccc(CO)c1, 73.4
C-S: [CH3] + O=[S](=O)CCc1cccc(CO)c1, 71.7

### CS(=O)(=O)CCc1cccc(Cl)c1

C-H: CS(=O)(=O)CCc1cc[c]c(Cl)c1 + [H], 114.8
C-H: CS(=O)(=O)CCc1[c]c(Cl)ccc1 + [H], 114.1
C-H: CS(=O)(=O)CCc1[c]ccc(Cl)c1 + [H], 113.4
C-H: CS(=O)(=O)CCc1c[c]cc(Cl)c1 + [H], 113.1
C-H: [CH2]S(=O)(=O)CCc1cccc(Cl)c1 + [H], 104.5
C-C: [CH2]CS(C)(=O)=O + Clc1c[c]ccc1, 103.0
C-H: CS(=O)(=O)[CH]Cc1cccc(Cl)c1 + [H], 100.5
C-Cl: CS(=O)(=O)CCc1c[c]ccc1 + [Cl], 96.8
C-H: CS(=O)(=O)C[CH]c1cccc(Cl)c1 + [H], 87.9
C-C: [CH2]S(C)(=O)=O + [CH2]c1cccc(Cl)c1, 81.5
C-S: C[S](=O)=O + [CH2]Cc1cccc(Cl)c1, 73.3
C-S: [CH3] + O=[S](=O)CCc1cccc(Cl)c1, 72.1

### CS(=O)(=O)CCc1cccc(S(C)(=O)=O)c1

C-H: CS(=O)(=O)CCc1cc[c]c(S(C)(=O)=O)c1 + [H], 114.8
C-H: CS(=O)(=O)CCc1[c]c(S(C)(=O)=O)ccc1 + [H], 113.5
C-H: CS(=O)(=O)CCc1c[c]cc(S(C)(=O)=O)c1 + [H], 112.8
C-H: CS(=O)(=O)CCc1[c]ccc(S(C)(=O)=O)c1 + [H], 112.7
C-H: [CH2]S(=O)(=O)CCc1cccc(S(C)(=O)=O)c1 + [H], 104.0
C-H: [CH2]S(=O)(=O)c1cccc(CCS(C)(=O)=O)c1 + [H], 103.9
C-C: [CH2]CS(C)(=O)=O + CS(=O)(=O)c1c[c]ccc1, 103.1
C-H: CS(=O)(=O)[CH]Cc1cccc(S(C)(=O)=O)c1 + [H], 100.5
C-H: CS(=O)(=O)C[CH]c1cccc(S(C)(=O)=O)c1 + [H], 88.8
C-S: CS(=O)(=O)CCc1c[c]ccc1 + C[S](=O)=O, 82.6
C-C: [CH2]S(C)(=O)=O + [CH2]c1cccc(S(C)(=O)=O)c1, 81.4
C-S: C[S](=O)=O + [CH2]Cc1cccc(S(C)(=O)=O)c1, 72.9
C-S: [CH3] + CS(=O)(=O)c1cccc(CC[S](=O)=O)c1, 71.9
C-S: CS(=O)(=O)CCc1cccc([S](=O)=O)c1 + [CH3], 71.6